**Computed heats of reaction (gas phase, 298.15 K, machine-learned potential, ±2 kJ/mol)**

| reaction | type | ΔH (kJ/mol) |
| --- | --- | --- |
| C1CC(C2CN2)C1 + ClCl (chlorine) → ClC1(C2CCC2)CN1 + Cl (hydrogen chloride) | chlorination of a saturated carbon | -138 |
| C1CC(C2CN2)C1 + ClCl (chlorine) → ClC1CC(C2CN2)C1 + Cl (hydrogen chloride) | chlorination of a saturated carbon | -137 |
| C1CC1C1CN1 + ClCl (chlorine) → ClC1NC1C1CC1 + Cl (hydrogen chloride) | chlorination of a saturated carbon | -127 |
| C1CC1C1CN1 + [H][H] (hydrogen) → CC(C)C1CN1 | opening of the three-membered ring with hydrogen | -157 |
| C1NC1C1CO1 + O (water) → OCC(O)C1CN1 | opening of the epoxide with water | -101 |
| C1NC1C1CO1 + ClCl (chlorine) → ClC1NC1C1CO1 + Cl (hydrogen chloride) | chlorination of a saturated carbon | -124 |
| C=C(C)C1CN1 + BrBr (bromine) → CC(Br)(CBr)C1CN1 | addition of bromine to the C=C bond | -118 |
| C=C(C)C1CN1 + Br (hydrogen bromide) → CC(C)(Br)C1CN1 | addition of hydrogen bromide to the C=C bond | -81 |
| CC#CC1CN1 + C (methane) → C#CC (propyne) + CC1CN1 | exchange of groups with methane | 20 |
| CC#CC1CN1 + [H][H] (hydrogen) → CC=CC1CN1 | hydrogenation of the C#C bond to C=C | -161 |
| CC(=O)C1CN1 + CO (methanol) → COC(C)(O)C1CN1 | addition of methanol to the carbonyl group | -36 |
| CC(=O)C1CN1 + C#N (hydrogen cyanide) → CC(O)(C#N)C1CN1 | addition of hydrogen cyanide to the carbonyl group | -46 |